## Bonds broken and formed, computed (isolated molecules, 298.15 K, bond dissociation enthalpies in kJ/mol, machine-learned potential, ±3 kJ/mol)

COc1cccc(NC(=O)CN(C)C)c1 + S -> COc1cccc(NC(=O)CS)c1 + CNC; broken C-N in COc1cccc(NC(=O)CN(C)C)c1 328.6, S-H in S 380.5; formed C-S in COc1cccc(NC(=O)CS)c1 298.4, N-H in CNC 392.6; ΔH 709.1 - 691.0 = 18.1 kJ/mol